**Isomers, computed (isolated molecules, 298.15 K, ±0.2 kcal/mol)**

C10H12O2S:

isomer: enthalpy above the lowest of these (kcal/mol)
C=C[C@@H](CO)O/C=C/c1cccs1: 1.2
C=C[C@@H](CO)O/C=C\c1cccs1: 0.0

C6H9F2NO3:

O=C(CC(F)F)O/N=C\CCO: 1.9
O=C(CC(F)F)O/N=C/CCO: 0.0

C14H16Cl2OS:

Clc1cccc(CO[C@@H]2CS[C@@H]3CC[C@H]3C2)c1Cl: 5.2
Clc1cccc(CO[C@@H]2CS[C@H]3CC[C@@H]3C2)c1Cl: 4.6
Clc1cccc(CO[C@@H]2CS[C@H]3CC[C@H]3C2)c1Cl: 0.2
Clc1cccc(CO[C@@H]2CS[C@@H]3CC[C@@H]3C2)c1Cl: 0.0